## Acidities, calculated (isolated molecules, 298.15 K, from a machine-learned potential, ±0.5 kcal/mol)

### CC(=N)OCCN

ion formed	atom	deprotonation enthalpy (kcal/mol)
CC(=N)OCC[NH-]	N	389.7

### CC(=N)OCCO

ion formed	atom	deprotonation enthalpy (kcal/mol)
CC(=N)OCC[O-]	O	366.8

### CC(=N)OCOC(C)=O

ion formed	atom	deprotonation enthalpy (kcal/mol)
[CH2-]C(=O)OCOC(C)=N	C	363.0

### CC(=N)OCS(C)=O

ion formed	atom	deprotonation enthalpy (kcal/mol)
CC(=N)O[CH-]S(C)=O	C	368.2
[CH2-]S(=O)COC(C)=N	C	368.4

### CC(=N)OCc1ccc(N)cc1

ion formed	atom	deprotonation enthalpy (kcal/mol)
CC(=N)OCc1ccc([NH-])cc1	N	361.5